**Conformers, computed (gas phase, atoms numbered as in the SMILES, hydrogens last, ±0.4 kJ/mol)**

CP(C)C(=O)CCC(=O)CCl

conformer  shape                                                                                        relative energy (kJ/mol)
1          C1-P2-C4-O5 -25°; P2-C4-C6-C7 176°; C4-C6-C7-C8 63°; C6-C7-C8-O9 34°; C7-C8-C10-Cl11 -49°    0.00
2          C1-P2-C4-O5 124°; P2-C4-C6-C7 167°; C4-C6-C7-C8 -62°; C6-C7-C8-O9 -20°; C7-C8-C10-Cl11 41°   0.65
3          C1-P2-C4-O5 19°; P2-C4-C6-C7 165°; C4-C6-C7-C8 -62°; C6-C7-C8-O9 -16°; C7-C8-C10-Cl11 37°    0.78
4          C1-P2-C4-O5 -30°; P2-C4-C6-C7 176°; C4-C6-C7-C8 -63°; C6-C7-C8-O9 -38°; C7-C8-C10-Cl11 50°   2.85
5          C1-P2-C4-O5 123°; P2-C4-C6-C7 165°; C4-C6-C7-C8 -62°; C6-C7-C8-O9 -24°; C7-C8-C10-Cl11 170°  4.93

CC(=O)N/C=C/C=N/OC(C)=O

conformer  shape                                                                                           relative energy (kJ/mol)
1          C1-C2-N4-C5 179°; C2-N4-C5-C6 -180°; C5-C6-C7-N8 -180°; C7-N8-O9-C10 -180°; N8-O9-C10-C11 0°    0.00
2          C1-C2-N4-C5 -178°; C2-N4-C5-C6 -180°; C5-C6-C7-N8 180°; C7-N8-O9-C10 -180°; N8-O9-C10-C11 180°  0.15
3          C1-C2-N4-C5 -178°; C2-N4-C5-C6 180°; C5-C6-C7-N8 180°; C7-N8-O9-C10 179°; N8-O9-C10-C11 178°    0.16
4          C1-C2-N4-C5 0°; C2-N4-C5-C6 180°; C5-C6-C7-N8 180°; C7-N8-O9-C10 180°; N8-O9-C10-C11 0°         6.26
5          C1-C2-N4-C5 179°; C2-N4-C5-C6 0°; C5-C6-C7-N8 -180°; C7-N8-O9-C10 -180°; N8-O9-C10-C11 0°       7.48

CC(=O)N/C=C\C=N\OC(C)=O

conformer  shape                                                                                                                       relative energy (kJ/mol)
1          C1-C2-N4-C5 179°; C2-N4-C5-C6 179°; C5-C6-C7-N8 0°; C7-N8-O9-C10 179°; N8-O9-C10-C11 180°; hydrogen bond N4-H···N8 1.94 Å   0.00
2          C1-C2-N4-C5 179°; C2-N4-C5-C6 -180°; C5-C6-C7-N8 0°; C7-N8-O9-C10 180°; N8-O9-C10-C11 0°; hydrogen bond N4-H···N8 2.00 Å    12.74
3          C1-C2-N4-C5 0°; C2-N4-C5-C6 -180°; C5-C6-C7-N8 0°; C7-N8-O9-C10 -180°; N8-O9-C10-C11 -180°; hydrogen bond N4-H···N8 2.02 Å  18.85
4          C1-C2-N4-C5 1°; C2-N4-C5-C6 179°; C5-C6-C7-N8 1°; C7-N8-O9-C10 -176°; N8-O9-C10-C11 -177°; hydrogen bond N4-H···N8 2.03 Å   19.13
5          C1-C2-N4-C5 0°; C2-N4-C5-C6 -180°; C5-C6-C7-N8 0°; C7-N8-O9-C10 -179°; N8-O9-C10-C11 0°; hydrogen bond N4-H···N8 2.00 Å     20.38